Vibrations, calculated (gas phase, harmonic)

CS[C@@H]1CN(CN)CCO1, C6H14N2OS

Vibrational wavenumbers, cm⁻¹: 64, 74, 99, 148, 165, 202, 250, 264, 306, 332, 374, 436, 449, 519, 540, 654, 743, 757, 811, 858, 890, 920, 943, 974, 979, 999, 1056, 1061, 1117, 1132, 1149, 1166, 1205, 1247, 1252, 1292, 1306, 1331, 1353, 1366, 1374, 1390, 1409, 1418, 1440, 1476, 1485, 1494, 1496, 1499, 1510, 1669, 2919, 2930, 2957, 3043, 3044, 3075, 3078, 3081, 3100, 3123, 3133, 3150, 3519, 3610
Zero-point energy: 131.8 kcal/mol
Entropy at 298.15 K (vibrations below 60 cm^-1 counted as 60): 431.5 J/(mol K)
Rotational constants (GHz): 1.894, 0.772, 0.622

CS[C@@H]1CN(Cc2ccccc2)CCO1, C12H17NOS

Vibrational wavenumbers, cm⁻¹: 29, 34, 57, 69, 122, 145, 160, 184, 212, 228, 300, 338, 350, 387, 409, 412, 451, 498, 511, 596, 626, 628, 711, 741, 756, 828, 835, 854, 862, 899, 930, 933, 974, 981, 990, 1003, 1007, 1019, 1022, 1048, 1056, 1100, 1101, 1128, 1146, 1166, 1172, 1194, 1196, 1232, 1238, 1254, 1271, 1307, 1321, 1340, 1351, 1359, 1365, 1381, 1394, 1415, 1432, 1474, 1486, 1486, 1495, 1496, 1498, 1506, 1533, 1634, 1655, 2936, 2937, 2942, 2995, 3011, 3050, 3055, 3087, 3088, 3118, 3141, 3157, 3171, 3180, 3189, 3197, 3208
Zero-point energy: 171.2 kcal/mol
Entropy at 298.15 K (vibrations below 60 cm^-1 counted as 60): 504.3 J/(mol K)
Rotational constants (GHz): 1.703, 0.212, 0.209

CS[C@@H]1CN(N)CCO1, C5H12N2OS

Vibrational wavenumbers, cm⁻¹: 70, 96, 143, 167, 213, 262, 287, 341, 375, 391, 454, 481, 550, 663, 743, 761, 819, 875, 925, 958, 972, 980, 1004, 1056, 1082, 1119, 1149, 1166, 1220, 1245, 1268, 1304, 1309, 1351, 1358, 1363, 1379, 1408, 1422, 1476, 1486, 1494, 1496, 1503, 1665, 2925, 2938, 3044, 3045, 3079, 3083, 3124, 3126, 3134, 3150, 3379, 3554
Zero-point energy: 113.5 kcal/mol
Entropy at 298.15 K (vibrations below 60 cm^-1 counted as 60): 402.0 J/(mol K)
Rotational constants (GHz): 2.603, 0.966, 0.824

CS[C@@H]1CN(c2ccccc2)CCO1, C11H15NOS

Vibrational wavenumbers, cm⁻¹: 45, 51, 65, 110, 141, 153, 197, 234, 272, 296, 323, 386, 416, 427, 459, 522, 540, 575, 624, 654, 708, 737, 744, 771, 808, 840, 869, 906, 942, 955, 967, 979, 981, 997, 1004, 1014, 1051, 1063, 1091, 1107, 1121, 1149, 1173, 1205, 1216, 1251, 1259, 1281, 1302, 1329, 1353, 1361, 1368, 1374, 1378, 1414, 1425, 1476, 1487, 1489, 1494, 1496, 1501, 1537, 1629, 1652, 2949, 2952, 3044, 3046, 3082, 3093, 3123, 3136, 3137, 3152, 3180, 3186, 3196, 3208, 3214
Zero-point energy: 153.6 kcal/mol
Entropy at 298.15 K (vibrations below 60 cm^-1 counted as 60): 475.7 J/(mol K)
Rotational constants (GHz): 1.471, 0.336, 0.291

CSN1CCO[C@@H](C(C)C)C1, C8H17NOS

Vibrational wavenumbers, cm⁻¹: 54, 72, 110, 133, 148, 178, 216, 229, 238, 288, 297, 339, 357, 395, 428, 442, 466, 525, 589, 700, 742, 849, 884, 923, 935, 959, 960, 964, 978, 983, 1010, 1081, 1105, 1136, 1155, 1171, 1188, 1205, 1209, 1252, 1285, 1310, 1324, 1340, 1347, 1359, 1383, 1390, 1405, 1417, 1420, 1425, 1468, 1486, 1488, 1495, 1496, 1500, 1501, 1513, 1523, 2953, 2967, 2971, 3007, 3028, 3030, 3035, 3041, 3100, 3100, 3106, 3110, 3112, 3123, 3132, 3135, 3140
Zero-point energy: 155.6 kcal/mol
Entropy at 298.15 K (vibrations below 60 cm^-1 counted as 60): 461.1 J/(mol K)
Rotational constants (GHz): 1.690, 0.552, 0.456

CSN1CCO[C@@H](C=O)C1, C6H11NO2S

Vibrational wavenumbers, cm⁻¹: 53, 86, 107, 150, 162, 185, 234, 294, 322, 362, 410, 424, 479, 561, 606, 702, 750, 851, 899, 914, 960, 963, 981, 1014, 1083, 1098, 1131, 1148, 1171, 1206, 1248, 1292, 1307, 1317, 1341, 1357, 1380, 1400, 1408, 1421, 1469, 1488, 1488, 1497, 1502, 1785, 2959, 2970, 2975, 2982, 3015, 3043, 3104, 3121, 3127, 3134, 3138
Zero-point energy: 108.0 kcal/mol
Entropy at 298.15 K (vibrations below 60 cm^-1 counted as 60): 425.7 J/(mol K)
Rotational constants (GHz): 1.819, 0.748, 0.589